Computed geometry (gas phase, Å, at the energy minimum):

O=C(CC(F)(F)F)[C@H](O)[C@H]1CO1, C6H7F3O3:

19
O=C(CC(F)(F)F)[C@H](O)[C@H]1CO1 C6H7F3O3
O 2.08 0.61 -1.00
C 0.95 0.39 -0.62
C -0.24 0.58 -1.53
C -0.86 1.95 -1.36
F -1.88 2.11 -2.20
F 0.02 2.93 -1.60
F -1.33 2.14 -0.12
C 0.72 -0.11 0.80
O 1.93 -0.11 1.51
C 0.16 -1.51 0.76
C -0.80 -1.94 1.78
O -1.23 -1.62 0.44
H 0.09 0.50 -2.56
H -1.02 -0.15 -1.32
H -0.01 0.54 1.28
H 2.61 0.16 0.88
H 0.80 -2.26 0.30
H -0.88 -2.98 2.04
H -1.10 -1.23 2.53

Rotational constants (GHz): 1.404, 0.636, 0.516

O=C(CC(F)(F)F)[C@H](O)Cc1ccccc1, C11H11F3O2:

27
O=C(CC(F)(F)F)[C@H](O)Cc1ccccc1 C11H11F3O2
O 0.05 1.16 -2.26
C -0.47 1.21 -1.17
C -1.87 0.66 -0.97
C -2.87 1.66 -0.46
F -2.63 2.03 0.81
F -4.10 1.15 -0.50
F -2.87 2.78 -1.20
C 0.29 1.82 -0.00
O 1.57 2.21 -0.43
C 0.40 0.85 1.19
C 0.86 -0.54 0.83
C 2.12 -0.76 0.27
C 2.52 -2.05 -0.08
C 1.67 -3.13 0.12
C 0.42 -2.92 0.69
C 0.02 -1.63 1.04
H -2.22 0.30 -1.94
H -1.84 -0.17 -0.28
H -0.27 2.70 0.33
H 1.59 2.03 -1.38
H -0.57 0.80 1.69
H 1.10 1.32 1.89
H 2.79 0.08 0.12
H 3.50 -2.20 -0.52
H 1.98 -4.13 -0.15
H -0.25 -3.75 0.87
H -0.95 -1.48 1.50

Rotational constants (GHz): 0.904, 0.327, 0.286

O=C(CC(F)(F)F)[C@H](O)c1cccs1, C8H7F3O2S:

21
O=C(CC(F)(F)F)[C@H](O)c1cccs1 C8H7F3O2S
O -1.24 -0.67 2.44
C -0.96 -0.41 1.29
C -1.54 0.81 0.60
C -2.57 0.46 -0.44
F -3.15 1.57 -0.92
F -2.04 -0.19 -1.49
F -3.54 -0.32 0.05
C 0.02 -1.31 0.53
O 0.48 -2.32 1.39
C 1.15 -0.50 -0.03
C 1.33 -0.10 -1.32
C 2.46 0.74 -1.48
C 3.11 0.97 -0.30
S 2.36 0.15 1.00
H -0.76 1.38 0.11
H -2.03 1.42 1.36
H -0.52 -1.74 -0.31
H -0.03 -2.22 2.21
H 0.67 -0.40 -2.13
H 2.79 1.15 -2.43
H 4.01 1.54 -0.14

Rotational constants (GHz): 0.985, 0.420, 0.346

O=C(CC(F)F)[C@H](O)C1CCC1, C8H12F2O2:

24
O=C(CC(F)F)[C@H](O)C1CCC1 C8H12F2O2
O -2.37 -0.47 0.33
C -1.23 -0.34 0.71
C -0.50 -1.47 1.40
C -1.45 -2.37 2.15
F -0.76 -3.45 2.63
F -1.95 -1.71 3.22
C -0.47 0.94 0.46
O -1.30 1.86 -0.20
C 0.78 0.66 -0.36
C 1.55 1.86 -0.94
C 1.80 1.02 -2.21
C 0.62 0.12 -1.79
H 0.25 -1.09 2.10
H 0.02 -2.06 0.64
H -2.28 -2.73 1.55
H -0.18 1.34 1.44
H -2.16 1.42 -0.29
H 1.46 0.03 0.22
H 2.42 2.23 -0.39
H 0.87 2.68 -1.14
H 2.75 0.48 -2.16
H 1.73 1.53 -3.17
H 0.71 -0.96 -1.95
H -0.32 0.47 -2.22

Rotational constants (GHz): 1.804, 0.450, 0.403

O=C(CC(F)F)[C@H](O)[C@@H]1CO1, C6H8F2O3:

19
O=C(CC(F)F)[C@H](O)[C@@H]1CO1 C6H8F2O3
O 0.63 1.80 0.49
C 0.68 0.61 0.28
C 0.38 -0.41 1.35
C -0.46 0.17 2.46
F -1.72 0.41 1.99
F -0.58 -0.74 3.46
C 1.09 0.11 -1.09
O 1.60 1.17 -1.85
C -0.05 -0.52 -1.86
C -1.46 -0.40 -1.48
O -0.73 -1.62 -1.26
H -0.12 -1.28 0.92
H 1.33 -0.75 1.76
H -0.08 1.10 2.87
H 1.87 -0.65 -0.96
H 1.38 1.98 -1.36
H 0.19 -0.66 -2.91
H -2.22 -0.47 -2.24
H -1.73 0.13 -0.58

Rotational constants (GHz): 1.689, 0.737, 0.611

O=C(CC(F)F)[C@H](O)Cc1ccccc1, C11H12F2O2:

27
O=C(CC(F)F)[C@H](O)Cc1ccccc1 C11H12F2O2
O -2.19 0.73 0.41
C -1.09 0.96 0.84
C -0.59 0.33 2.12
C -1.71 0.11 3.10
F -2.14 1.31 3.57
F -1.24 -0.59 4.17
C -0.17 1.91 0.10
O -0.81 2.40 -1.04
C 1.17 1.25 -0.26
C 1.03 -0.05 -1.00
C 0.52 -0.08 -2.30
C 0.37 -1.29 -2.97
C 0.72 -2.49 -2.35
C 1.24 -2.46 -1.06
C 1.39 -1.25 -0.39
H -0.15 -0.63 1.86
H 0.18 0.94 2.59
H -2.56 -0.42 2.68
H 0.04 2.74 0.79
H -1.69 2.00 -1.04
H 1.71 1.98 -0.86
H 1.75 1.10 0.65
H 0.25 0.84 -2.79
H -0.03 -1.30 -3.97
H 0.60 -3.43 -2.87
H 1.53 -3.38 -0.57
H 1.82 -1.24 0.60

Rotational constants (GHz): 0.951, 0.354, 0.296